Isomers of C16H14FN, calculated (isolated molecules, 298.15 K, ±0.012 eV)

isomer,enthalpy above the lowest of these (eV)
Cc1ccc(/N=C/C=C/c2ccc(F)cc2)cc1,0.000
Cc1ccc(/N=C\C=C\c2ccc(F)cc2)cc1,0.108
Cc1ccc(/N=C/C=C\c2ccc(F)cc2)cc1,0.131
Cc1ccc(/N=C\C=C/c2ccc(F)cc2)cc1,0.234